Enthalpies of isomers (calculated, gas phase, 298.15 K, ±1 kJ/mol)

C3H6ClNO2:

isomer,ΔH relative to the lowest isomer listed (kJ/mol)
OC/C(CCl)=N\O,247
O=C(O)CNCCl,37
COC/C(Cl)=N/O,293
NCC(=O)OCCl,80
O=NOCCCCl,327
O=CN(CO)CCl,80
N=C(CCl)OCO,99
COC(=O)[C@@H](N)Cl,61
O=C(CCl)NCO,43
N[C@@H](Cl)CC(=O)O,0
CC[C@@H](Cl)[N+](=O)[O-],332
CN(CCl)C(=O)O,10

C7H11O3P:

isomer,ΔH relative to the lowest isomer listed (kJ/mol)
CP(C)CC(=O)/C=C(\O)C=O,0
CP(C)CC(=O)/C=C(/O)C=O,21

C10H17FN2O2:

isomer,ΔH relative to the lowest isomer listed (kJ/mol)
C[C@@H]1CC[C@@H]2[C@@H](CN[C@H]2[N+](=O)[O-])C[C@@H]1F,0
C[C@@H]1CC[C@@H]2[C@H](CN[C@H]2[N+](=O)[O-])C[C@@H]1F,2
C[C@@H]1CC[C@@H]2[C@H](CN[C@@H]2[N+](=O)[O-])C[C@H]1F,3
C[C@@H]1CC[C@@H]2[C@@H](CN[C@@H]2[N+](=O)[O-])C[C@@H]1F,13